Calculated geometry and vibrations (gas phase, Å, at the energy minimum)

COc1ccc(/C=C\C=C\CC#N)cc1, C13H13NO:

Frequencies (harmonic, cm-1): 29, 34, 48, 76, 110, 135, 168, 206, 215, 248, 275, 295, 331, 357, 401, 423, 428, 486, 522, 542, 637, 654, 666, 719, 755, 779, 822, 830, 838, 861, 891, 962, 964, 974, 984, 1024, 1030, 1044, 1080, 1109, 1131, 1182, 1196, 1214, 1215, 1238, 1243, 1290, 1297, 1335, 1340, 1349, 1363, 1437, 1458, 1474, 1480, 1507, 1518, 1552, 1618, 1651, 1660, 1704, 2301, 3024, 3045, 3080, 3093, 3143, 3160, 3160, 3163, 3177, 3177, 3196, 3206, 3223
Zero-point energy: 142.3 kcal/mol
Entropy at 298.15 K (vibrations below 60 cm^-1 counted as 60): 503.9 J/(mol K)
Rotational constants (GHz): 0.920, 0.310, 0.240

28
COc1ccc(/C=C\C=C\CC#N)cc1
C 2.902 -0.425 3.537
O 1.521 -0.284 3.808
C 0.727 0.097 2.776
C 1.186 0.402 1.498
C 0.275 0.770 0.510
C -1.094 0.835 0.764
C -2.085 1.199 -0.255
C -2.083 0.866 -1.560
C -1.125 -0.002 -2.221
C -1.125 -0.211 -3.544
C -0.169 -1.116 -4.271
C 0.875 -1.662 -3.405
N 1.696 -2.078 -2.706
C -1.527 0.560 2.070
C -0.638 0.189 3.060
H 3.076 -1.163 2.752
H 3.347 0.527 3.244
H 3.354 -0.766 4.462
H 2.236 0.363 1.256
H 0.652 1.033 -0.468
H -2.925 1.783 0.103
H -2.889 1.246 -2.178
H -0.398 -0.518 -1.607
H -1.850 0.293 -4.173
H 0.318 -0.575 -5.085
H -0.703 -1.949 -4.732
H -2.582 0.624 2.302
H -0.974 -0.039 4.061

C[S@@](=O)[C@H](Br)CCCO, C5H11BrO2S:

Frequencies (harmonic, cm-1): 60, 91, 96, 155, 159, 186, 218, 228, 273, 302, 347, 351, 451, 504, 656, 674, 676, 738, 835, 893, 934, 952, 965, 996, 1079, 1091, 1095, 1117, 1178, 1213, 1248, 1297, 1310, 1336, 1377, 1397, 1416, 1443, 1458, 1467, 1479, 1486, 1511, 3017, 3032, 3036, 3057, 3082, 3091, 3107, 3128, 3162, 3170, 3675
Zero-point energy: 101.9 kcal/mol
Entropy at 298.15 K (vibrations below 60 cm^-1 counted as 60): 440.8 J/(mol K)
Rotational constants (GHz): 1.206, 0.690, 0.511

20
C[S@@](=O)[C@H](Br)CCCO
C -1.355 2.487 0.363
S -0.417 1.779 -0.990
O 1.011 1.822 -0.555
C -0.877 0.025 -0.796
Br -2.765 -0.156 -1.215
C -0.481 -0.579 0.550
C 0.385 -1.829 0.397
C 1.837 -1.503 0.070
O 1.986 -0.792 -1.145
H -1.065 3.534 0.393
H -2.418 2.394 0.160
H -1.080 1.998 1.295
H -0.357 -0.460 -1.618
H 0.089 0.166 1.112
H -1.382 -0.799 1.119
H 0.368 -2.393 1.332
H -0.031 -2.479 -0.376
H 2.274 -0.937 0.897
H 2.403 -2.429 -0.033
H 1.874 0.152 -0.961

Nc1ccc(CCCCl)cc1, C9H12ClN:

Frequencies (harmonic, cm-1): 32, 45, 85, 147, 184, 266, 294, 314, 376, 405, 417, 432, 493, 553, 637, 652, 680, 727, 750, 813, 830, 835, 856, 890, 952, 972, 997, 1015, 1035, 1087, 1104, 1143, 1172, 1180, 1199, 1238, 1292, 1304, 1328, 1339, 1356, 1376, 1393, 1472, 1477, 1492, 1496, 1560, 1633, 1658, 1675, 3028, 3048, 3082, 3095, 3100, 3155, 3160, 3167, 3179, 3184, 3566, 3668
Zero-point energy: 121.6 kcal/mol
Entropy at 298.15 K (vibrations below 60 cm^-1 counted as 60): 430.9 J/(mol K)
Rotational constants (GHz): 2.000, 0.477, 0.424

23
Nc1ccc(CCCCl)cc1
N 3.423 -1.526 0.898
C 2.322 -0.809 0.419
C 1.952 0.402 1.008
C 0.822 1.079 0.571
C 0.027 0.580 -0.461
C -1.226 1.295 -0.885
C -2.387 1.068 0.087
C -2.767 -0.386 0.257
Cl -3.382 -1.089 -1.274
C 0.405 -0.629 -1.042
C 1.534 -1.317 -0.612
H 3.838 -2.142 0.219
H 4.123 -0.956 1.343
H 2.553 0.811 1.811
H 0.559 2.019 1.040
H -1.037 2.368 -0.952
H -1.522 0.958 -1.879
H -3.261 1.634 -0.238
H -2.105 1.440 1.077
H -3.564 -0.508 0.984
H -1.914 -0.992 0.547
H -0.197 -1.043 -1.841
H 1.803 -2.257 -1.077